# Conformers (calculated, gas phase, atoms numbered as in the SMILES, hydrogens last, from a machine-learned potential, ±0.4 kJ/mol)

## CC(C)(C)CC=C=CC(N)=O

conformer  shape                                                                    relative energy (kJ/mol)
1          C1-C2-C5-C6 57°; C2-C5-C6-C7 -121°; C7-C8-C9-N10 -7°; C8-C9-N10-H25 5°   0.0
2          C1-C2-C5-C6 58°; C2-C5-C6-C7 108°; C7-C8-C9-N10 2°; C8-C9-N10-H25 -176°  1.1
3          C1-C2-C5-C6 174°; C2-C5-C6-C7 103°; C7-C8-C9-N10 179°; C8-C9-N10-H25 6°  5.8

## CC(C)(C)CC=C=CCC#N

conformer  shape                                                    relative energy (kJ/mol)
1          C1-C2-C5-C6 -59°; C2-C5-C6-C7 -109°; C7-C8-C9-C10 -120°  0.0
2          C1-C2-C5-C6 61°; C2-C5-C6-C7 -112°; C7-C8-C9-C10 -120°   0.0
3          C1-C2-C5-C6 -59°; C2-C5-C6-C7 -110°; C7-C8-C9-C10 120°   0.6
4          C1-C2-C5-C6 -64°; C2-C5-C6-C7 107°; C7-C8-C9-C10 -122°   0.8
5          C1-C2-C5-C6 -64°; C2-C5-C6-C7 108°; C7-C8-C9-C10 120°    1.1

## CC(C)(C)CC=C=CCN

conformer  shape                                                                      relative energy (kJ/mol)
1          C1-C2-C5-C6 177°; C2-C5-C6-C7 111°; C7-C8-C9-N10 -115°; C8-C9-N10-H26 55°  0.0
2          C1-C2-C5-C6 58°; C2-C5-C6-C7 105°; C7-C8-C9-N10 122°; C8-C9-N10-H26 177°   0.1
3          C1-C2-C5-C6 -64°; C2-C5-C6-C7 107°; C7-C8-C9-N10 -124°; C8-C9-N10-H26 66°  0.4
4          C1-C2-C5-C6 177°; C2-C5-C6-C7 109°; C7-C8-C9-N10 116°; C8-C9-N10-H26 -55°  0.5

## CC(C)(C)CC=C=CCO

conformer  shape                                                                        relative energy (kJ/mol)
1          C1-C2-C5-C6 58°; C2-C5-C6-C7 106°; C7-C8-C9-O10 118°; C8-C9-O10-H26 -57°     0.0
2          C1-C2-C5-C6 -64°; C2-C5-C6-C7 109°; C7-C8-C9-O10 -118°; C8-C9-O10-H26 56°    0.2
3          C1-C2-C5-C6 -179°; C2-C5-C6-C7 -114°; C7-C8-C9-O10 117°; C8-C9-O10-H26 -56°  0.3
4          C1-C2-C5-C6 176°; C2-C5-C6-C7 108°; C7-C8-C9-O10 118°; C8-C9-O10-H26 -57°    0.7
5          C1-C2-C5-C6 178°; C2-C5-C6-C7 109°; C7-C8-C9-O10 -6°; C8-C9-O10-H26 31°      2.0

## CC(C)(C)CC=C=CN

conformer  shape                                                   relative energy (kJ/mol)
1          C1-C2-C5-C6 178°; C2-C5-C6-C7 110°; C7-C8-N9-H23 -140°  0.0
2          C1-C2-C5-C6 58°; C2-C5-C6-C7 110°; C7-C8-N9-H23 141°    0.1
3          C1-C2-C5-C6 -62°; C2-C5-C6-C7 114°; C7-C8-N9-H23 -141°  0.3

## CC(C)(C)CC=C=COC(F)(F)F

conformer  shape                                                                       relative energy (kJ/mol)
1          C1-C2-C5-C6 -62°; C2-C5-C6-C7 121°; C7-C8-O9-C10 6°; C8-O9-C10-F11 -61°     0.0
2          C1-C2-C5-C6 -179°; C2-C5-C6-C7 -113°; C7-C8-O9-C10 4°; C8-O9-C10-F11 178°   1.3
3          C1-C2-C5-C6 175°; C2-C5-C6-C7 106°; C7-C8-O9-C10 167°; C8-O9-C10-F11 -59°   1.3
4          C1-C2-C5-C6 56°; C2-C5-C6-C7 109°; C7-C8-O9-C10 -4°; C8-O9-C10-F11 -179°    1.4
5          C1-C2-C5-C6 -58°; C2-C5-C6-C7 -112°; C7-C8-O9-C10 -162°; C8-O9-C10-F11 60°  1.9